Calculated enthalpies of isomers (gas phase, 298.15 K)

C7H7F3O (±0.5 kcal/mol)

isomer                          relative enthalpy (kcal/mol)
O=C[C@@H]1CCC=C1C(F)(F)F        0.0
O=C[C@@H]1C[C@H]1/C=C/C(F)(F)F  18.8
O=C/C(=C\C(F)(F)F)C1CC1         24.3
C#C[C@@H]1CC[C@H]1OC(F)(F)F     39.9

C9H15NO (±0.2 kcal/mol)

isomer                  relative enthalpy (kcal/mol)
C=C/C=C(/C(=O)CN)C(C)C  0.0
C=C/C=C(\C(=O)CN)C(C)C  1.0

C17H28O2S2 (±0.3 kcal/mol)

isomer                                       relative enthalpy (kcal/mol)
O=C[C@@]12C[C@H](CCCC3CCOCC3)SC[C@H]1CCCS2   0.0
O=C[C@@]12C[C@H](CCCC3CCOCC3)SC[C@@H]1CCCS2  2.3
O=C[C@@]12C[C@@H](CCCC3CCOCC3)SC[C@H]1CCCS2  6.3

C6H14N2O (±0.19 kcal/mol)

isomer                   relative enthalpy (kcal/mol)
COC[C@@H]1N[C@@H]1N(C)C  0.0
COC[C@@H]1N[C@H]1N(C)C   0.6